Bonds broken and formed (calculated, gas phase, 298.15 K, bond dissociation enthalpies in kJ/mol, machine-learned potential, ±1.9 kJ/mol):

CO[SiH2]C(N)=O + chloromethane, CCl → CNC(=O)[SiH2]OC + hydrogen chloride, Cl
Broken: N-H in CO[SiH2]C(N)=O 440.7, C-Cl in chloromethane, CCl 349.7
Formed: N-C in CNC(=O)[SiH2]OC 369.7, H-Cl in hydrogen chloride, Cl 431.1
ΔH = 790.4 - 800.8 = -10.4 kJ/mol